Calculated conformers (isolated molecules, atoms numbered as in the SMILES, hydrogens last, from a machine-learned potential, ±0.4 kJ/mol)

**C[C@@H]1C[C@@H](C)[C@H](Br)C[C@@H]1CNc1ccc2ncncc2c1**

conformer: shape, energy above the lowest (kJ/mol)
1: C8-C9-C10-N11 -179°; C9-C10-N11-C12 -64°; C10-N11-C12-C13 162°; C1 on C2 axial; C5 on C4 equatorial; Br7 on C6 equatorial; C10 on C9 equatorial, 0.00
2: C8-C9-C10-N11 178°; C9-C10-N11-C12 174°; C10-N11-C12-C13 -166°; C1 on C2 axial; C5 on C4 equatorial; Br7 on C6 equatorial; C10 on C9 equatorial, 1.40
3: C8-C9-C10-N11 70°; C9-C10-N11-C12 178°; C10-N11-C12-C13 -165°; C1 on C2 axial; C5 on C4 equatorial; Br7 on C6 equatorial; C10 on C9 equatorial, 2.18
4: C8-C9-C10-N11 50°; C9-C10-N11-C12 175°; C10-N11-C12-C13 170°; C1 on C2 equatorial; C5 on C4 axial; Br7 on C6 axial; C10 on C9 axial, 13.84
5: C8-C9-C10-N11 -53°; C9-C10-N11-C12 178°; C10-N11-C12-C13 18°; C1 on C2 axial; C5 on C4 equatorial; Br7 on C6 equatorial; C10 on C9 equatorial, 15.59

**C[C@@H]1C[C@@H](C)[C@H](Br)C[C@H]1CNc1ccc2ncncc2c1**

1: C8-C9-C10-N11 -60°; C9-C10-N11-C12 -176°; C10-N11-C12-C13 168°; C1 on C2 equatorial; C5 on C4 axial; Br7 on C6 axial; C10 on C9 equatorial, 0.00
2: C8-C9-C10-N11 67°; C9-C10-N11-C12 -178°; C10-N11-C12-C13 -168°; C1 on C2 equatorial; C5 on C4 axial; Br7 on C6 axial; C10 on C9 equatorial, 0.15
3: C8-C9-C10-N11 -62°; C9-C10-N11-C12 -86°; C10-N11-C12-C13 -171°; C1 on C2 equatorial; C5 on C4 axial; Br7 on C6 axial; C10 on C9 equatorial, 1.97
4: C8-C9-C10-N11 -57°; C9-C10-N11-C12 -86°; C10-N11-C12-C13 -169°; C1 on C2 equatorial; C5 on C4 axial; Br7 on C6 axial; C10 on C9 equatorial, 2.06
5: C8-C9-C10-N11 -153°; C9-C10-N11-C12 178°; C10-N11-C12-C13 -169°; C1 on C2 equatorial; C5 on C4 axial; Br7 on C6 axial; C10 on C9 equatorial, 4.49

**C[C@@H]1C[C@H](C)[C@@H](Br)C[C@@H]1CNc1ccc2ncncc2c1**

1: C8-C9-C10-N11 61°; C9-C10-N11-C12 69°; C10-N11-C12-C13 -165°; C1 on C2 equatorial; C5 on C4 equatorial; Br7 on C6 equatorial; C10 on C9 axial, 0.00
2: C8-C9-C10-N11 59°; C9-C10-N11-C12 177°; C10-N11-C12-C13 -167°; C1 on C2 equatorial; C5 on C4 equatorial; Br7 on C6 equatorial; C10 on C9 axial, 0.01
3: C8-C9-C10-N11 146°; C9-C10-N11-C12 171°; C10-N11-C12-C13 -166°; C1 on C2 equatorial; C5 on C4 equatorial; Br7 on C6 equatorial; C10 on C9 axial, 2.95
4: C8-C9-C10-N11 58°; C9-C10-N11-C12 59°; C10-N11-C12-C13 32°; C1 on C2 equatorial; C5 on C4 equatorial; Br7 on C6 equatorial; C10 on C9 axial, 3.72
5: C8-C9-C10-N11 55°; C9-C10-N11-C12 174°; C10-N11-C12-C13 22°; C1 on C2 equatorial; C5 on C4 equatorial; Br7 on C6 equatorial; C10 on C9 axial, 6.30

**C[C@@H]1C[C@H](C)[C@@H](Br)C[C@H]1CNc1ccc2ncncc2c1**

1: C8-C9-C10-N11 -60°; C9-C10-N11-C12 -86°; C10-N11-C12-C13 -171°; C1 on C2 equatorial; C5 on C4 equatorial; Br7 on C6 equatorial; C10 on C9 equatorial, 0.00
2: C8-C9-C10-N11 68°; C9-C10-N11-C12 -180°; C10-N11-C12-C13 167°; C1 on C2 equatorial; C5 on C4 equatorial; Br7 on C6 equatorial; C10 on C9 equatorial, 0.03
3: C8-C9-C10-N11 -57°; C9-C10-N11-C12 -58°; C10-N11-C12-C13 -34°; C1 on C2 equatorial; C5 on C4 equatorial; Br7 on C6 equatorial; C10 on C9 equatorial, 2.34
4: C8-C9-C10-N11 -151°; C9-C10-N11-C12 64°; C10-N11-C12-C13 -165°; C1 on C2 equatorial; C5 on C4 equatorial; Br7 on C6 equatorial; C10 on C9 equatorial, 2.85
5: C8-C9-C10-N11 -149°; C9-C10-N11-C12 -169°; C10-N11-C12-C13 166°; C1 on C2 equatorial; C5 on C4 equatorial; Br7 on C6 equatorial; C10 on C9 equatorial, 4.45

**C[C@@H]1C[C@@H](C)[C@@]2(C)C[C@@H](Sc3cnc([N+](=O)[O-])cn3)O[C@@]2(O)C1**

1: C8-C9-S10-C11 -169°; C9-S10-C11-C12 -168°; N13-C14-N15-O16 3°; O20-C21-O22-H42 -51°; C1 on C2 axial; C5 on C4 equatorial; C7 on C6 equatorial; C8 on C6 axial; O20 on C21 equatorial; O22 on C21 axial, 0.00
2: C8-C9-S10-C11 -173°; C9-S10-C11-C12 -7°; N13-C14-N15-O16 -179°; O20-C21-O22-H42 68°, 3.91
3: C8-C9-S10-C11 -165°; C9-S10-C11-C12 -176°; N13-C14-N15-O16 179°; O20-C21-O22-H42 58°, 4.01
4: C8-C9-S10-C11 -74°; C9-S10-C11-C12 180°; N13-C14-N15-O16 176°; O20-C21-O22-H42 61°, 7.72
5: C8-C9-S10-C11 63°; C9-S10-C11-C12 80°; N13-C14-N15-O16 -6°; O20-C21-O22-H42 62°, 8.41

**C[C@@H]1C[C@@H](C)[C@@]2(NC(=O)c3nccc4ccccc34)CC[C@@H]12**

1: C4-C6-N7-C8 -172°; C6-N7-C8-O9 -2°; N7-C8-C10-N11 -3°, 0.00
2: C4-C6-N7-C8 -66°; C6-N7-C8-O9 0°; N7-C8-C10-N11 -2°, 0.03
3: C4-C6-N7-C8 84°; C6-N7-C8-O9 1°; N7-C8-C10-N11 3°, 5.92